Deprotonation enthalpies (calculated, gas phase, 298.15 K, from a machine-learned potential, ±1.9 kJ/mol):

Cc1ccc(C(N)=O)s1:

ion formed,atom,deprotonation enthalpy (kJ/mol)
Cc1ccc(C([NH-])=O)s1,N,1477.3

Cc1ccc(N)s1:

ion formed,atom,deprotonation enthalpy (kJ/mol)
Cc1ccc([NH-])s1,N,1515.3